**Bond lengths and angles, computed (isolated molecules, atoms numbered as in the SMILES, hydrogens last)**

CC(C)(C)CC(=N)c1cccs1

bond: length (Å)
- C1-C2: 1.527
- C2-C3: 1.527
- C2-C4: 1.527
- C2-C5: 1.545
- C5-C6: 1.510
- C6=N7: 1.282
- C6-C8: 1.466
- C8:C9: 1.374
- C9:C10: 1.418
- C10:C11: 1.368
- C11:S12: 1.709
- S12:C8: 1.722
- C1-H13: 1.091
- C1-H14: 1.092
- C1-H15: 1.090
- C3-H16: 1.090
- C3-H17: 1.091
- C3-H18: 1.091
- C4-H19: 1.091
- C4-H20: 1.091
- C4-H21: 1.091
- C5-H22: 1.093
- C5-H23: 1.091
- N7-H24: 1.018
- C9-H25: 1.079
- C10-H26: 1.079
- C11-H27: 1.077

angle: value (degrees)
- C1-C2-C3: 109.2
- C1-C2-C4: 109.0
- C1-C2-C5: 110.7
- C3-C2-C4: 109.2
- C3-C2-C5: 111.3
- C4-C2-C5: 107.3
- C2-C5-C6: 114.9
- C5-C6-N7: 123.9
- C5-C6-C8: 119.0
- N7-C6-C8: 117.1
- C6-C8-C9: 129.7
- C6-C8-S12: 119.2
- C9-C8-S12: 111.1
- C8-C9-C10: 112.9

CC(C)[C@H]1S[C@H]2S[C@H]3CCC[C@]23C[C@@H]1COc1ncccn1

bond: length (Å)
- C1-C2: 1.528
- C2-C3: 1.525
- C2-C4: 1.540
- C4-S5: 1.822
- S5-C6: 1.777
- C6-S7: 1.893
- S7-C8: 1.838
- C8-C9: 1.509
- C9-C10: 1.572
- C10-C11: 1.574
- C11-C12: 1.529
- C12-C13: 1.540
- C13-C14: 1.532
- C14-C15: 1.517
- C15-O16: 1.432
- O16-C17: 1.334
- C17:N18: 1.336
- N18:C19: 1.327
- C19:C20: 1.391
- C20:C21: 1.382
- C21:N22: 1.337
- C14-C4: 1.534
- N22:C17: 1.329
- C12-C6: 1.545
- C12-C8: 1.522
- C1-H23: 1.090
- C1-H24: 1.089
- C1-H25: 1.092
- C2-H26: 1.092
- C3-H27: 1.090
- C3-H28: 1.088
- C3-H29: 1.093
- C4-H30: 1.094
- C6-H31: 1.091
- C8-H32: 1.095
- C9-H33: 1.087
- C9-H34: 1.088
- C10-H35: 1.088
- C10-H36: 1.088
- C11-H37: 1.090
- C11-H38: 1.088
- C13-H39: 1.092
- C13-H40: 1.091
- C14-H41: 1.092
- C15-H42: 1.089
- C15-H43: 1.091
- C19-H44: 1.083
- C20-H45: 1.078
- C21-H46: 1.082

angle: value (degrees)
- C1-C2-C3: 109.3
- C1-C2-C4: 111.4
- C3-C2-C4: 110.3
- C2-C4-S5: 112.7
- C2-C4-C14: 115.0
- S5-C4-C14: 110.4
- C4-S5-C6: 101.9
- S5-C6-S7: 121.8
- S5-C6-C12: 122.1
- S7-C6-C12: 89.1
- C6-S7-C8: 72.3
- S7-C8-C9: 139.2
- S7-C8-C12: 91.8
- C9-C8-C12: 104.3

CC(C)[C@H]1S[C@H]2S[C@@H]3CCC[C@]23C[C@H]1COc1ncccn1

bond: length (Å)
- C1-C2: 1.527
- C2-C3: 1.526
- C2-C4: 1.542
- C4-S5: 1.836
- S5-C6: 1.806
- C6-S7: 1.826
- S7-C8: 1.839
- C8-C9: 1.522
- C9-C10: 1.528
- C10-C11: 1.531
- C11-C12: 1.543
- C12-C13: 1.520
- C13-C14: 1.533
- C14-C15: 1.517
- C15-O16: 1.433
- O16-C17: 1.335
- C17:N18: 1.336
- N18:C19: 1.327
- C19:C20: 1.391
- C20:C21: 1.382
- C21:N22: 1.337
- C14-C4: 1.545
- N22:C17: 1.329
- C12-C6: 1.553
- C12-C8: 1.556
- C1-H23: 1.091
- C1-H24: 1.090
- C1-H25: 1.090
- C2-H26: 1.094
- C3-H27: 1.089
- C3-H28: 1.090
- C3-H29: 1.089
- C4-H30: 1.093
- C6-H31: 1.089
- C8-H32: 1.088
- C9-H33: 1.094
- C9-H34: 1.089
- C10-H35: 1.089
- C10-H36: 1.090
- C11-H37: 1.090
- C11-H38: 1.092
- C13-H39: 1.091
- C13-H40: 1.090
- C14-H41: 1.094
- C15-H42: 1.089
- C15-H43: 1.091
- C19-H44: 1.083
- C20-H45: 1.078
- C21-H46: 1.082

angle: value (degrees)
- C1-C2-C3: 109.9
- C1-C2-C4: 110.2
- C3-C2-C4: 115.3
- C2-C4-S5: 108.2
- C2-C4-C14: 116.3
- S5-C4-C14: 110.8
- C4-S5-C6: 101.5
- S5-C6-S7: 110.1
- S5-C6-C12: 115.5
- S7-C6-C12: 92.4
- C6-S7-C8: 78.7
- S7-C8-C9: 113.7
- S7-C8-C12: 91.7
- C9-C8-C12: 107.3